Geometry, computed (isolated molecules, Å, at the energy minimum)

23
C6H11F3O2S
S -1.405 -0.495 -0.757
F 3.545 1.355 -2.010
O -1.269 0.404 -1.869
H -1.845 -0.304 2.211
C -3.087 -0.408 -0.220
H 1.261 1.760 -0.888
C 1.044 -0.040 0.308
C 3.076 0.708 -0.938
H -0.681 1.228 0.632
H -0.165 -0.154 2.707
O -1.058 -1.879 -0.913
H -0.693 -1.595 1.833
C -0.442 0.163 0.606
H -3.315 0.608 0.093
H 1.234 -1.108 0.195
C -0.820 -0.517 1.916
F 3.572 -0.535 -0.974
C 1.574 0.717 -0.905
H 1.221 0.285 -1.838
H -3.671 -0.663 -1.102
H -3.264 -1.127 0.573
F 3.605 1.305 0.143
H 1.582 0.291 1.197
SMILES: C[C@@H](CCC(F)(F)F)S(C)(=O)=O

25
C9H11NO4
H 1.241 1.810 2.691
H -1.382 -1.676 -1.059
O 0.116 0.546 -2.546
O -0.543 1.120 1.744
C 0.506 2.084 1.949
O -0.116 -3.166 0.664
H 2.100 0.489 -0.266
C 1.284 0.139 0.365
C -2.266 0.528 -2.573
N 1.363 -1.769 1.732
H 1.097 -1.383 -1.156
C 1.882 -0.496 1.615
C -0.912 0.154 -2.035
H -1.512 -0.272 -0.031
C -0.896 -0.729 -0.809
H 1.566 -2.367 2.516
H -2.798 1.126 -1.831
H -2.156 1.094 -3.492
C 0.500 -2.132 0.716
C 0.418 1.325 0.704
H -2.863 -0.367 -2.751
H 0.169 3.113 1.947
H 0.026 1.843 -0.164
O 2.668 -0.000 2.384
C 0.510 -1.014 -0.313
SMILES: CC(=O)C[C@@H]1C(=O)NC(=O)[C@@H]1[C@@H]1CO1

25
C9H11NO4
H -1.176 2.996 -2.172
C -0.626 1.148 -1.111
C -0.321 -0.314 1.437
C -0.644 -1.109 0.178
O 0.871 -2.952 0.695
C 0.234 -0.984 -2.086
H -1.565 -1.659 0.375
H -1.772 -0.550 -1.585
H -0.421 -0.964 2.308
C 1.495 0.963 2.718
C 0.423 -2.160 -0.094
H -1.038 0.499 1.568
H 1.526 0.243 3.536
O 1.813 0.157 0.498
O -1.694 1.847 -0.458
H 0.362 1.518 -0.872
C -1.518 2.015 -1.871
C 1.075 0.264 1.456
H 1.523 -2.619 -1.822
O 0.514 -0.633 -3.203
H -2.290 1.568 -2.483
N 0.777 -2.069 -1.426
H 2.476 1.408 2.585
C -0.790 -0.345 -1.155
H 0.767 1.728 2.985
SMILES: CC(=O)C[C@@H]1C(=O)NC(=O)[C@@H]1[C@H]1CO1

25
C9H11NO4
C -1.681 -1.122 1.024
C 1.676 -0.683 -1.074
H -2.913 1.157 -1.431
C -2.789 1.761 -0.542
H -3.625 2.389 -0.267
H 2.766 -1.322 -2.792
C 0.366 0.161 0.912
O 0.955 -1.658 -1.068
C 2.798 -0.522 -2.060
H -0.834 -2.630 2.220
C 0.554 -1.150 1.659
O -2.832 -1.471 0.966
C -1.046 0.070 0.321
C -1.856 1.320 0.485
H 3.749 -0.552 -1.528
H -2.028 1.644 1.507
O -1.501 2.381 -0.406
H 2.734 0.446 -2.556
H 1.312 1.367 -0.600
O 1.575 -1.575 2.134
H 0.383 0.942 1.678
H -1.002 -0.184 -0.738
N -0.688 -1.752 1.750
C 1.493 0.431 -0.066
H 2.435 0.553 0.472
SMILES: CC(=O)C[C@@H]1C(=O)NC(=O)[C@H]1[C@@H]1CO1

25
C9H11NO4
C -0.768 -2.118 -0.509
O 0.202 -2.997 -1.077
H -1.699 -3.897 -1.392
H 0.627 3.041 2.855
C 0.749 -0.239 0.199
H 1.489 0.920 -2.807
H -0.784 2.116 3.343
C 0.476 0.490 1.502
C 1.605 0.601 -0.733
H 1.342 -1.132 0.413
H -1.085 -2.408 0.488
C -0.354 2.694 2.526
C -0.178 1.842 1.301
H -1.225 -2.592 -2.608
O -0.521 2.214 0.199
H -0.160 -0.109 2.159
H 1.412 0.647 2.042
O 2.573 1.253 -0.434
O -0.753 -0.391 -3.068
H -1.351 -0.072 -0.367
C -1.133 -3.001 -1.613
C -0.110 -0.217 -2.064
N 1.093 0.457 -2.005
H -0.980 3.550 2.296
C -0.468 -0.650 -0.646
SMILES: CC(=O)C[C@@H]1C(=O)NC(=O)[C@H]1[C@H]1CO1